Calculated positions (pm) and forces (nN, ±0.014), a distorted molecule. Atoms in the order of the SMILES, hydrogens last

**N=CBr**

Energy above the relaxed shape: 185 zJ

Positions:
N1 -36.8 7.8 99.2
C2 -26.4 15.6 -25.1
Br3 166.9 -65.4 -160.7
H4 43.5 -36.3 143.4
H5 -102.6 59.6 -88.0

Forces:
N1 1.710 -0.492 -3.407
C2 0.989 -0.640 1.584
Br3 -3.185 1.332 2.247
H4 -0.117 -0.001 0.576
H5 0.605 -0.197 -1.002

Bond to hydrogen, length, relaxed length, force on H away from its neighbour:
N1–H4 101.7 101.7 0.158
C2–H5 108.2 108.2 0.076